A relaxed molecule, calculated positions (Å). Atoms in no particular order

24
C8H15F
H 0.040 -1.214 -3.022
C 0.009 0.049 -1.266
H 0.802 -1.596 -0.118
C 0.134 0.336 1.794
H -0.836 -1.848 -0.695
H 2.046 0.755 2.663
H -2.025 -0.017 -1.997
H 1.635 -0.927 -2.325
H 0.665 0.799 -0.814
C -0.158 -1.101 -0.274
C -1.322 0.715 -1.594
F -0.742 -1.849 1.873
C -0.699 -0.691 1.082
H 1.621 -0.963 2.614
C -0.405 1.506 2.138
H 0.832 0.346 -3.250
C 0.671 -0.465 -2.539
H -1.727 -0.337 1.006
H 0.179 2.270 2.634
H 2.125 -0.143 1.144
H -1.188 1.496 -2.343
H -1.777 1.175 -0.717
C 1.563 -0.019 2.072
H -1.443 1.727 1.933

Bonds of each atom but hydrogen, with their lengths:
C2: H9 1.094, C10 1.528, C11 1.524, C17 1.524
C4: C13 1.502, C15 1.333, C23 1.498
C10: C2 1.528, H3 1.091, H5 1.093, C13 1.516
C11: C2 1.524, H7 1.092, H21 1.090, H22 1.090
F12: C13 1.403
C13: C4 1.502, C10 1.516, F12 1.403, H18 1.090
C15: C4 1.333, H19 1.082, H24 1.081
C17: H1 1.092, C2 1.524, H8 1.090, H16 1.090
C23: C4 1.498, H6 1.087, H14 1.090, H20 1.092

Double bond: C4=C15

SMILES: C=C(C)[C@H](F)CC(C)C

Atoms in the order of the SMILES: C15, C4, C23, C13, F12, C10, C2, C17, C11